Acidities of FC(F)(F)c1cccc2cc(Cl)[nH]c12, computed (gas phase, 298.15 K, ±2 kJ/mol)

| ion formed | atom | deprotonation enthalpy (kJ/mol) |
| --- | --- | --- |
| FC(F)(F)c1cccc2cc(Cl)[n-]c12 | N | 1400 |